# Isomers of C8H7FO3 (calculated, gas phase, 298.15 K, from a machine-learned potential, ±0.2 kcal/mol)

isomer,enthalpy above the lowest of these (kcal/mol)
O=C(F)/C=C\[C@H](O)c1ccco1,2.0
O=C(F)/C=C/[C@H](O)c1ccco1,0.0